# Bond dissociation enthalpy by substituent (calculated, gas phase, 298.15 K, ±2 kJ/mol)

| substituent | molecule | product | bond dissociation enthalpy (kJ/mol) |
| --- | --- | --- | --- |
| carboxy | C#Cc1cc2cccc(C(=O)O)c2[nH]1 | C#CC1=Cc2cccc(C(=O)O)c2[N]1 + [H] | 427.2 |
| nitro | C#Cc1cc2cccc([N+](=O)[O-])c2[nH]1 | C#CC1=Cc2cccc([N+](=O)[O-])c2[N]1 + [H] | 433.7 |
| methyl | C#Cc1cc2cccc(C)c2[nH]1 | C#CC1=Cc2cccc(C)c2[N]1 + [H] | 387.2 |
| fluoro | C#Cc1cc2cccc(F)c2[nH]1 | C#CC1=Cc2cccc(F)c2[N]1 + [H] | 395.3 |
| methylsulfonyl | C#Cc1cc2cccc(S(C)(=O)=O)c2[nH]1 | C#CC1=Cc2cccc(S(C)(=O)=O)c2[N]1 + [H] | 413.9 |
| trifluoromethyl | C#Cc1cc2cccc(C(F)(F)F)c2[nH]1 | C#CC1=Cc2cccc(C(F)(F)F)c2[N]1 + [H] | 408.9 |
| formyl | C#Cc1cc2cccc(C=O)c2[nH]1 | C#CC1=Cc2cccc(C=O)c2[N]1 + [H] | 413.9 |
| cyano | C#Cc1cc2cccc(C#N)c2[nH]1 | C#CC1=Cc2cccc(C#N)c2[N]1 + [H] | 406.2 |
| dimethylamino | C#Cc1cc2cccc(N(C)C)c2[nH]1 | C#CC1=Cc2cccc(N(C)C)c2[N]1 + [H] | 369.5 |
| cyclopropyl | C#Cc1cc2cccc(C3CC3)c2[nH]1 | C#CC1=Cc2cccc(C3CC3)c2[N]1 + [H] | 384.9 |
| mercapto | C#Cc1cc2cccc(S)c2[nH]1 | C#CC1=Cc2cccc(S)c2[N]1 + [H] | 381.8 |
| hydroxymethyl | C#Cc1cc2cccc(CO)c2[nH]1 | C#CC1=Cc2cccc(CO)c2[N]1 + [H] | 398.4 |
| ethyl | C#Cc1cc2cccc(CC)c2[nH]1 | C#CC1=Cc2cccc(CC)c2[N]1 + [H] | 385.6 |
| methylthio | C#Cc1cc2cccc(SC)c2[nH]1 | C#CC1=Cc2cccc(SC)c2[N]1 + [H] | 387.4 |
| acetoxy | C#Cc1cc2cccc(OC(C)=O)c2[nH]1 | C#CC1=Cc2cccc(OC(C)=O)c2[N]1 + [H] | 391.4 |
| amino | C#Cc1cc2cccc(N)c2[nH]1 | C#CC1=Cc2cccc(N)c2[N]1 + [H] | 361.8 |
| phenyl | C#Cc1cc2cccc(-c3ccccc3)c2[nH]1 | C#CC1=Cc2cccc(-c3ccccc3)c2[N]1 + [H] | 392.5 |
| methoxycarbonyl | C#Cc1cc2cccc(C(=O)OC)c2[nH]1 | C#CC1=Cc2cccc(C(=O)OC)c2[N]1 + [H] | 425.9 |
| H | C#Cc1cc2ccccc2[nH]1 | C#CC1=Cc2ccccc2[N]1 + [H] | 390.0 |
| ethynyl | C#Cc1cc2cccc(C#C)c2[nH]1 | C#CC1=Cc2cccc(C#C)c2[N]1 + [H] | 402.1 |
| chloro | C#Cc1cc2cccc(Cl)c2[nH]1 | C#CC1=Cc2cccc(Cl)c2[N]1 + [H] | 400.0 |
| bromo | C#Cc1cc2cccc(Br)c2[nH]1 | C#CC1=Cc2cccc(Br)c2[N]1 + [H] | 400.7 |
| hydroxy | C#Cc1cc2cccc(O)c2[nH]1 | C#CC1=Cc2cccc(O)c2[N]1 + [H] | 370.7 |
| benzyl | C#Cc1cc2cccc(Cc3ccccc3)c2[nH]1 | C#CC1=Cc2cccc(Cc3ccccc3)c2[N]1 + [H] | 390.9 |
| acetamido | C#Cc1cc2cccc(NC(C)=O)c2[nH]1 | C#CC1=Cc2cccc(NC(C)=O)c2[N]1 + [H] | 379.4 |
| carbamoyl | C#Cc1cc2cccc(C(N)=O)c2[nH]1 | C#CC1=Cc2cccc(C(N)=O)c2[N]1 + [H] | 391.2 |
| methoxy | C#Cc1cc2cccc(OC)c2[nH]1 | C#CC1=Cc2cccc(OC)c2[N]1 + [H] | 383.0 |
| isopropyl | C#Cc1cc2cccc(C(C)C)c2[nH]1 | C#CC1=Cc2cccc(C(C)C)c2[N]1 + [H] | 384.9 |
| tert-butyl | C#Cc1cc2cccc(C(C)(C)C)c2[nH]1 | C#CC1=Cc2cccc(C(C)(C)C)c2[N]1 + [H] | 382.5 |
| aminomethyl | C#Cc1cc2cccc(CN)c2[nH]1 | C#CC1=Cc2cccc(CN)c2[N]1 + [H] | 397.6 |
| vinyl | C#Cc1cc2cccc(C=C)c2[nH]1 | C#CC1=Cc2cccc(C=C)c2[N]1 + [H] | 385.7 |
| acetyl | C#Cc1cc2cccc(C(C)=O)c2[nH]1 | C#CC1=Cc2cccc(C(C)=O)c2[N]1 + [H] | 414.0 |

| substituent | molecule | product | bond dissociation enthalpy (kJ/mol) |
| --- | --- | --- | --- |
| propynyl | CC#CCC(N)(O)F | [CH2]C#CC + N[C](O)F | 340.4 |
| chloro | NC(O)(F)CCl | N[C](O)F + [CH2]Cl | 376.5 |
| hydroxymethyl | NC(O)(F)CCO | N[C](O)F + [CH2]CO | 399.2 |
| methylthio | CSCC(N)(O)F | [CH2]SC + N[C](O)F | 361.5 |
| H | CC(N)(O)F | [CH3] + N[C](O)F | 389.1 |
| cyanomethyl | N#CCCC(N)(O)F | [CH2]CC#N + N[C](O)F | 390.9 |

| substituent | molecule | product | bond dissociation enthalpy (kJ/mol) |
| --- | --- | --- | --- |
| 2-hydroxyethyl | C=CS(=O)(=O)CCCCO | [CH]=CS(=O)(=O)CCCCO + [H] | 465.7 |
| chloromethyl | C=CS(=O)(=O)CCCCl | [CH]=CS(=O)(=O)CCCCl + [H] | 464.8 |
| 2-furyl | C=CS(=O)(=O)CCc1ccco1 | [CH]=CS(=O)(=O)CCc1ccco1 + [H] | 470.1 |
| amino | C=CS(=O)(=O)CCN | [CH]=CS(=O)(=O)CCN + [H] | 464.6 |
| isopropenyl | C=CS(=O)(=O)CCC(=C)C | [CH]=CS(=O)(=O)CCC(=C)C + [H] | 463.6 |
| trimethylsilyl | C=CS(=O)(=O)CC[Si](C)(C)C | [CH]=CS(=O)(=O)CC[Si](C)(C)C + [H] | 463.9 |
| mercapto | C=CS(=O)(=O)CCS | [CH]=CS(=O)(=O)CCS + [H] | 465.3 |
| tert-butyl | C=CS(=O)(=O)CCC(C)(C)C | [CH]=CS(=O)(=O)CCC(C)(C)C + [H] | 464.3 |
| 4-methoxyphenyl | C=CS(=O)(=O)CCc1ccc(OC)cc1 | [CH]=CS(=O)(=O)CCc1ccc(OC)cc1 + [H] | 463.9 |
| carboxymethyl | C=CS(=O)(=O)CCCC(=O)O | [CH]=CS(=O)(=O)CCCC(=O)O + [H] | 464.7 |
| fluoromethyl | C=CS(=O)(=O)CCCF | [CH]=CS(=O)(=O)CCCF + [H] | 464.8 |
| methoxy | C=CS(=O)(=O)CCOC | [CH]=CS(=O)(=O)CCOC + [H] | 470.4 |
| difluoromethyl | C=CS(=O)(=O)CCC(F)F | [CH]=CS(=O)(=O)CCC(F)F + [H] | 466.3 |
| cyclopropyl | C=CS(=O)(=O)CCC1CC1 | [CH]=CS(=O)(=O)CCC1CC1 + [H] | 464.5 |
| acetyl | C=CS(=O)(=O)CCC(C)=O | [CH]=CS(=O)(=O)CCC(C)=O + [H] | 464.5 |
| allyl | C=CCCCS(=O)(=O)C=C | [CH]=CS(=O)(=O)CCCC=C + [H] | 464.2 |
| vinyl | C=CCCS(=O)(=O)C=C | [CH]=CS(=O)(=O)CCC=C + [H] | 464.9 |
| 2-thienyl | C=CS(=O)(=O)CCc1cccs1 | [CH]=CS(=O)(=O)CCc1cccs1 + [H] | 464.3 |
| acetoxy | C=CS(=O)(=O)CCOC(C)=O | [CH]=CS(=O)(=O)CCOC(C)=O + [H] | 462.9 |
| 4-chlorophenyl | C=CS(=O)(=O)CCc1ccc(Cl)cc1 | [CH]=CS(=O)(=O)CCc1ccc(Cl)cc1 + [H] | 464.5 |
| acetamido | C=CS(=O)(=O)CCNC(C)=O | [CH]=CS(=O)(=O)CCNC(C)=O + [H] | 465.0 |
| trifluoromethoxy | C=CS(=O)(=O)CCOC(F)(F)F | [CH]=CS(=O)(=O)CCOC(F)(F)F + [H] | 465.6 |
| oxiranyl | C=CS(=O)(=O)CCC1CO1 | [CH]=CS(=O)(=O)CCC1CO1 + [H] | 464.7 |
| cyanomethyl | C=CS(=O)(=O)CCCC#N | [CH]=CS(=O)(=O)CCCC#N + [H] | 465.3 |
| trifluoromethyl | C=CS(=O)(=O)CCC(F)(F)F | [CH]=CS(=O)(=O)CCC(F)(F)F + [H] | 465.7 |
| formyl | C=CS(=O)(=O)CCC=O | [CH]=CS(=O)(=O)CCC=O + [H] | 465.2 |
| phenyl | C=CS(=O)(=O)CCc1ccccc1 | [CH]=CS(=O)(=O)CCc1ccccc1 + [H] | 464.1 |
| ethynyl | C#CCCS(=O)(=O)C=C | [CH]=CS(=O)(=O)CCC#C + [H] | 464.9 |
| dimethylphosphino | C=CS(=O)(=O)CCP(C)C | [CH]=CS(=O)(=O)CCP(C)C + [H] | 464.5 |
| carboxy | C=CS(=O)(=O)CCC(=O)O | [CH]=CS(=O)(=O)CCC(=O)O + [H] | 464.4 |
| 4-aminophenyl | C=CS(=O)(=O)CCc1ccc(N)cc1 | [CH]=CS(=O)(=O)CCc1ccc(N)cc1 + [H] | 468.6 |
| dihydroxyboryl | C=CS(=O)(=O)CCB(O)O | [CH]=CS(=O)(=O)CCB(O)O + [H] | 462.7 |
| 2-oxopropyl | C=CS(=O)(=O)CCCC(C)=O | [CH]=CS(=O)(=O)CCCC(C)=O + [H] | 464.0 |
| phenoxy | C=CS(=O)(=O)CCOc1ccccc1 | [CH]=CS(=O)(=O)CCOc1ccccc1 + [H] | 464.6 |
| silyl | C=CS(=O)(=O)CC[SiH3] | [CH]=CS(=O)(=O)CC[SiH3] + [H] | 464.4 |
| dimethylamino | C=CS(=O)(=O)CCN(C)C | [CH]=CS(=O)(=O)CCN(C)C + [H] | 471.2 |
| methylsulfinyl | C=CS(=O)(=O)CCS(C)=O | [CH]=CS(=O)(=O)CCS(C)=O + [H] | 465.7 |
| isopropyl | C=CS(=O)(=O)CCC(C)C | [CH]=CS(=O)(=O)CCC(C)C + [H] | 464.3 |
| ethyl | C=CS(=O)(=O)CCCC | [CH]=CS(=O)(=O)CCCC + [H] | 464.3 |
| methoxycarbonyl | C=CS(=O)(=O)CCC(=O)OC | [CH]=CS(=O)(=O)CCC(=O)OC + [H] | 464.3 |